Deprotonation enthalpy by substituent (computed, gas phase, 298.15 K, from a machine-learned potential, ±0.5 kcal/mol)

| substituent | molecule | product | deprotonation enthalpy (kcal/mol) |
| --- | --- | --- | --- |
| acetoxy | CC(=O)OCNC(=O)CN | CC(=O)OC[N-]C(=O)CN | 351.6 |
| 4-aminophenyl | NCC(=O)NCc1ccc(N)cc1 | NCC(=O)[N-]Cc1ccc(N)cc1 | 355.3 |
| oxiranyl | NCC(=O)NCC1CO1 | NCC(=O)[N-]CC1CO1 | 353.3 |
| tert-butyl | CC(C)(C)CNC(=O)CN | CC(C)(C)C[N-]C(=O)CN | 356.2 |
| dimethylamino | CN(C)CNC(=O)CN | CN(C)C[N-]C(=O)CN | 356.5 |
| formyl | NCC(=O)NCC=O | NCC(=O)[N-]CC=O | 349.1 |
| methoxycarbonyl | COC(=O)CNC(=O)CN | COC(=O)C[N-]C(=O)CN | 353.4 |
| 4-methylphenyl | Cc1ccc(CNC(=O)CN)cc1 | Cc1ccc(C[N-]C(=O)CN)cc1 | 354.1 |
| fluoro | NCC(=O)NCF | NCC(=O)[N-]CF | 351.1 |
| acetyl | CC(=O)CNC(=O)CN | CC(=O)C[N-]C(=O)CN | 349.4 |
| 4-methoxyphenyl | COc1ccc(CNC(=O)CN)cc1 | COc1ccc(C[N-]C(=O)CN)cc1 | 354.2 |
| fluoromethyl | NCC(=O)NCCF | NCC(=O)[N-]CCF | 353.1 |
| 4-pyridyl | NCC(=O)NCc1ccncc1 | NCC(=O)[N-]Cc1ccncc1 | 348.6 |
| 2-oxopropyl | CC(=O)CCNC(=O)CN | CC(=O)CC[N-]C(=O)CN | 352.5 |
| ethynyl | C#CCNC(=O)CN | C#CC[N-]C(=O)CN | 352.1 |
| cyanomethyl | N#CCCNC(=O)CN | N#CCC[N-]C(=O)CN | 349.2 |
| chloromethyl | NCC(=O)NCCCl | NCC(=O)[N-]CCCl | 350.8 |
| 4-(trifluoromethyl)phenyl | NCC(=O)NCc1ccc(C(F)(F)F)cc1 | NCC(=O)[N-]Cc1ccc(C(F)(F)F)cc1 | 347.9 |
| trifluoromethoxy | NCC(=O)NCOC(F)(F)F | NCC(=O)[N-]COC(F)(F)F | 346.0 |
| 2-furyl | NCC(=O)NCc1ccco1 | NCC(=O)[N-]Cc1ccco1 | 353.4 |
| nitro | NCC(=O)NC[N+](=O)[O-] | NCC(=O)[N-]C[N+](=O)[O-] | 342.9 |
| 4-nitrophenyl | NCC(=O)NCc1ccc([N+](=O)[O-])cc1 | NCC(=O)[N-]Cc1ccc([N+](=O)[O-])cc1 | 344.9 |
| 4-chlorophenyl | NCC(=O)NCc1ccc(Cl)cc1 | NCC(=O)[N-]Cc1ccc(Cl)cc1 | 350.0 |
| hydroxy | NCC(=O)NCO | NCC(=O)[N-]CO | 351.3 |
| trifluoromethyl | NCC(=O)NCC(F)(F)F | NCC(=O)[N-]CC(F)(F)F | 346.7 |
| dimethylphosphino | CP(C)CNC(=O)CN | CP(C)C[N-]C(=O)CN | 353.4 |
| mercapto | NCC(=O)NCS | NCC(=O)[N-]CS | 349.4 |
| isopropenyl | C=C(C)CNC(=O)CN | C=C(C)C[N-]C(=O)CN | 355.6 |
| methylsulfinyl | CS(=O)CNC(=O)CN | CS(=O)C[N-]C(=O)CN | 344.5 |
| vinyl | C=CCNC(=O)CN | C=CC[N-]C(=O)CN | 355.4 |
| isopropyl | CC(C)CNC(=O)CN | CC(C)C[N-]C(=O)CN | 357.3 |
| difluoromethyl | NCC(=O)NCC(F)F | NCC(=O)[N-]CC(F)F | 349.2 |
| allyl | C=CCCNC(=O)CN | C=CCC[N-]C(=O)CN | 356.0 |
| 4-fluorophenyl | NCC(=O)NCc1ccc(F)cc1 | NCC(=O)[N-]Cc1ccc(F)cc1 | 351.2 |
| benzyl | NCC(=O)NCCc1ccccc1 | NCC(=O)[N-]CCc1ccccc1 | 355.2 |
| 2-thienyl | NCC(=O)NCc1cccs1 | NCC(=O)[N-]Cc1cccs1 | 350.8 |
| methoxymethyl | COCCNC(=O)CN | COCC[N-]C(=O)CN | 356.8 |
| methoxy | COCNC(=O)CN | COC[N-]C(=O)CN | 354.6 |
| phenyl | NCC(=O)NCc1ccccc1 | NCC(=O)[N-]Cc1ccccc1 | 353.5 |
| aminomethyl | NCCNC(=O)CN | NCC[N-]C(=O)CN | 355.4 |